# Conformers (calculated, isolated molecules, atoms numbered as in the SMILES, hydrogens last, machine-learned potential, ±0.1 kcal/mol)

## CN(C)N1CCC(S(C)(=O)=O)CC1

{"conformer": "1", "shape": "C1-N2-N4-C5 83°; C6-C7-S8-C9 -64°; N2 on N4 equatorial; S8 on C7 equatorial", "energy_above_the_lowest_kcal_per_mol": 0.00}
{"conformer": "2", "shape": "C1-N2-N4-C5 -82°; C6-C7-S8-C9 -177°; N2 on N4 equatorial; S8 on C7 equatorial", "energy_above_the_lowest_kcal_per_mol": 0.13}
{"conformer": "3", "shape": "C1-N2-N4-C5 82°; C6-C7-S8-C9 -168°; N2 on N4 equatorial; S8 on C7 axial", "energy_above_the_lowest_kcal_per_mol": 1.35}
{"conformer": "4", "shape": "C1-N2-N4-C5 -158°; C6-C7-S8-C9 -62°; N2 on N4 equatorial; S8 on C7 equatorial", "energy_above_the_lowest_kcal_per_mol": 4.04}
{"conformer": "5", "shape": "C1-N2-N4-C5 158°; C6-C7-S8-C9 176°; N2 on N4 equatorial; S8 on C7 equatorial", "energy_above_the_lowest_kcal_per_mol": 4.04}

## CN(C)N1CCC(S)CC1

{"conformer": "1", "shape": "C1-N2-N4-C5 -83°; C6-C7-S8-H22 -63°; N2 on N4 equatorial; S8 on C7 equatorial", "energy_above_the_lowest_kcal_per_mol": 0.00}
{"conformer": "2", "shape": "C1-N2-N4-C5 -83°; C6-C7-S8-H22 178°; N2 on N4 equatorial; S8 on C7 equatorial", "energy_above_the_lowest_kcal_per_mol": 0.37}
{"conformer": "3", "shape": "C1-N2-N4-C5 -82°; C6-C7-S8-H22 64°; N2 on N4 equatorial; S8 on C7 axial", "energy_above_the_lowest_kcal_per_mol": 1.13}
{"conformer": "4", "shape": "C1-N2-N4-C5 82°; C6-C7-S8-H22 66°; N2 on N4 equatorial; S8 on C7 axial", "energy_above_the_lowest_kcal_per_mol": 1.20}
{"conformer": "5", "shape": "C1-N2-N4-C5 162°; C6-C7-S8-H22 61°; N2 on N4 equatorial; S8 on C7 equatorial", "energy_above_the_lowest_kcal_per_mol": 4.32}

## CN(C)N1CCC([N+](=O)[O-])CC1

{"conformer": "1", "shape": "C1-N2-N4-C5 42°; C6-C7-N8-O9 59°; N2 on N4 equatorial; N8 on C7 equatorial", "energy_above_the_lowest_kcal_per_mol": 0.00}
{"conformer": "2", "shape": "C1-N2-N4-C5 -44°; C6-C7-N8-O9 60°; N2 on N4 equatorial; N8 on C7 axial", "energy_above_the_lowest_kcal_per_mol": 1.28}
{"conformer": "3", "shape": "C1-N2-N4-C5 84°; C6-C7-N8-O9 -50°; N2 on N4 equatorial; N8 on C7 axial", "energy_above_the_lowest_kcal_per_mol": 4.39}
{"conformer": "4", "shape": "C1-N2-N4-C5 -65°; C6-C7-N8-O9 -55°; N2 on N4 axial; N8 on C7 axial", "energy_above_the_lowest_kcal_per_mol": 4.65}
{"conformer": "5", "shape": "C1-N2-N4-C5 43°; C6-C7-N8-O9 -58°", "energy_above_the_lowest_kcal_per_mol": 5.30}

## CN(C)N1CCC(c2ccccc2)CC1

{"conformer": "1", "shape": "C1-N2-N4-C5 -83°; C6-C7-C8-C9 61°; N2 on N4 equatorial; C8 on C7 equatorial", "energy_above_the_lowest_kcal_per_mol": 0.00}
{"conformer": "2", "shape": "C1-N2-N4-C5 -161°; C6-C7-C8-C9 -61°; N2 on N4 equatorial; C8 on C7 equatorial", "energy_above_the_lowest_kcal_per_mol": 3.89}
{"conformer": "3", "shape": "C1-N2-N4-C5 180°; C6-C7-C8-C9 119°; N2 on N4 axial; C8 on C7 equatorial", "energy_above_the_lowest_kcal_per_mol": 4.69}
{"conformer": "4", "shape": "C1-N2-N4-C5 -84°; C6-C7-C8-C9 -64°; N2 on N4 axial; C8 on C7 equatorial", "energy_above_the_lowest_kcal_per_mol": 5.04}
{"conformer": "5", "shape": "C1-N2-N4-C5 -151°; C6-C7-C8-C9 -58°", "energy_above_the_lowest_kcal_per_mol": 6.07}

## CN1CCC(C#N)CC1

{"conformer": "1", "shape": "C1 on N2 equatorial; C6 on C5 axial", "energy_above_the_lowest_kcal_per_mol": 0.00}
{"conformer": "2", "shape": "C1 on N2 equatorial; C6 on C5 equatorial", "energy_above_the_lowest_kcal_per_mol": 0.05}
{"conformer": "3", "shape": "differs in other angles", "energy_above_the_lowest_kcal_per_mol": 6.01}
{"conformer": "4", "shape": "differs in other angles", "energy_above_the_lowest_kcal_per_mol": 7.14}

## CN1CCC(C(F)(F)F)CC1

{"conformer": "1", "shape": "C4-C5-C6-F7 61°; C1 on N2 equatorial; C6 on C5 equatorial", "energy_above_the_lowest_kcal_per_mol": 0.00}
{"conformer": "2", "shape": "C4-C5-C6-F7 63°; C1 on N2 equatorial; C6 on C5 axial", "energy_above_the_lowest_kcal_per_mol": 2.38}